**Bonds broken and formed (computed, gas phase, 298.15 K, bond dissociation enthalpies in kcal/mol, machine-learned potential, ±0.6 kcal/mol)**

CN(C)c1nccc(C(F)(F)F)n1 + S -> CN(C)c1nc(S)cc(C(F)(F)F)n1 + [H][H]
Broken: C-H in CN(C)c1nccc(C(F)(F)F)n1 106.2, S-H in S 90.9
Formed: C-S in CN(C)c1nc(S)cc(C(F)(F)F)n1 85.0, H-H in [H][H] 104.1
ΔH = 197.1 - 189.1 = 8.0 kcal/mol